## Geometry, calculated (gas phase, Å, at the energy minimum)

16
C4H10ClN
H 0.100 -1.459 1.421
H 0.677 -2.202 -0.071
H 1.613 -0.902 0.683
H -0.041 0.704 -2.289
H 1.530 0.372 -1.543
Cl -1.814 -0.858 -0.644
H 0.584 -0.949 -2.243
H -0.461 0.541 2.345
C 0.604 -1.264 0.476
H -1.882 0.726 1.573
C -0.138 -0.226 -0.343
N -0.952 1.112 1.672
H -0.796 1.806 -0.271
C 0.520 -0.013 -1.693
C -0.277 1.112 0.391
H 0.735 1.500 0.535

Structure: CC(C)(Cl)CN